Distorted molecules: calculated positions (Å) and forces (eV/Å, ±0.009); atoms in the order of the SMILES, hydrogens last

## CC[C@H]1NC(=O)[C@@H]1[S@@](C)=O

Energy above the relaxed shape: 4.40 eV

atom x y z Fx Fy Fz
C1 2.13 -0.71 -1.04 -1.22 -4.88 -8.34
C2 1.21 0.20 -1.83 3.98 4.37 8.04
C3 0.56 0.83 -0.53 -3.12 1.06 -2.31
N4 -0.56 1.87 -0.83 2.81 -3.19 1.06
C5 -1.49 1.21 -0.19 -2.36 -1.38 0.35
O6 -2.65 1.42 0.11 -0.26 0.46 -0.04
C7 -0.64 0.00 0.11 2.46 3.44 3.16
S8 -0.34 -0.11 2.02 -2.09 2.48 -1.48
C9 -1.98 -0.81 2.46 2.17 0.05 -11.01
O10 0.70 -1.09 2.12 1.90 -2.31 0.63
H11 2.99 -0.46 -0.62 3.09 1.77 1.92
H12 2.61 -1.38 -2.22 -0.53 1.37 3.23
H13 1.69 -1.62 -0.66 -0.46 0.30 0.70
H14 0.46 -0.20 -2.26 -4.60 -3.18 -3.71
H15 1.65 1.07 -2.29 0.44 -0.39 -0.69
H16 1.26 1.37 0.06 0.67 -0.37 0.89
H17 -0.38 2.64 -1.33 -0.30 3.45 -1.66
H18 -0.77 -0.92 -0.28 -0.76 -2.55 -1.03
H19 -2.67 -0.12 2.02 -0.71 0.51 0.30
H20 -2.00 -1.04 3.36 -0.43 -2.00 8.13
H21 -1.92 -1.70 1.70 -0.66 1.00 1.88

Bond to hydrogen, length, relaxed length, force on H away from its neighbour:
C1–H11 0.99 1.10 3.95
C1–H12 1.44 1.09 -3.46
C1–H13 1.08 1.09 0.18
C2–H14 0.95 1.09 6.63
C2–H15 1.08 1.09 0.16
C3–H16 1.06 1.09 0.75
N4–H17 0.94 1.01 3.67
C7–H18 1.01 1.09 2.82
C9–H19 1.07 1.09 0.66
C9–H20 0.93 1.09 8.38
C9–H21 1.17 1.09 -2.01

## CC(C)(C)/C=C\[C@H]1C[C@H]1CC(=O)O

Energy above the relaxed shape: 0.56 eV

atom x y z Fx Fy Fz
C1 1.45 -1.82 -2.34 0.89 -0.32 -0.22
C2 0.96 -1.30 -0.98 -0.69 0.24 -0.95
C3 2.03 -0.45 -0.37 -0.40 0.41 0.57
C4 0.66 -2.48 -0.06 0.10 -0.91 -0.69
C5 -0.35 -0.58 -1.26 0.81 -2.94 -0.55
C6 -0.79 0.62 -1.05 -1.89 2.97 0.87
C7 -0.17 1.77 -0.33 2.82 0.07 -0.76
C8 -0.86 3.09 -0.13 -2.85 -2.10 -0.33
C9 -0.58 2.16 1.04 0.10 1.35 1.19
C10 -1.74 1.46 1.74 2.07 -0.27 -0.73
C11 -1.22 0.21 2.35 -0.01 -2.05 1.58
O12 -0.08 -0.13 2.55 -0.39 0.63 -0.52
O13 -2.24 -0.60 2.82 -0.50 1.73 -1.09
H14 2.40 -2.42 -2.18 -0.93 0.60 -0.36
H15 1.63 -1.00 -3.05 0.10 -0.36 0.53
H16 0.70 -2.46 -2.81 0.03 -0.19 0.08
H17 1.69 -0.08 0.58 -0.01 0.30 0.31
H18 2.91 -1.01 -0.20 0.96 -0.84 0.22
H19 2.33 0.37 -1.00 -0.07 0.50 -0.44
H20 0.34 -2.11 0.90 -0.04 0.08 0.63
H21 1.56 -3.11 0.05 -0.47 0.36 0.10
H22 -0.15 -3.13 -0.46 0.47 0.44 0.13
H23 -1.05 -1.26 -1.75 0.07 0.17 0.04
H24 -1.83 0.85 -1.33 0.48 -0.34 -0.10
H25 0.93 1.89 -0.52 -1.37 -0.22 0.37
H26 -1.93 3.08 -0.50 1.30 0.25 0.53
H27 -0.35 3.98 -0.25 0.87 1.35 -0.14
H28 0.20 2.55 1.74 -0.66 -0.70 -0.78
H29 -2.15 2.05 2.51 -0.55 0.71 0.80
H30 -2.49 1.21 1.04 -0.98 -0.26 -0.63
H31 -1.87 -1.37 3.24 0.74 -0.65 0.35

Bond to hydrogen, length, relaxed length, force on H away from its neighbour:
C1–H14 1.13 1.09 -1.15
C1–H15 1.10 1.09 -0.59
C1–H16 1.09 1.09 0.06
C3–H17 1.07 1.09 0.38
C3–H18 1.06 1.09 1.28
C3–H19 1.08 1.09 0.62
C4–H20 1.08 1.09 0.60
C4–H21 1.10 1.09 -0.58
C4–H22 1.11 1.09 -0.65
C5–H23 1.09 1.08 -0.17
C6–H24 1.10 1.08 -0.50
C7–H25 1.12 1.07 -1.43
C8–H26 1.13 1.09 -1.40
C8–H27 1.03 1.08 1.61
C9–H28 1.12 1.08 -1.19
C10–H29 1.05 1.10 1.20
C10–H30 1.06 1.09 1.18
O13–H31 0.95 0.97 0.97

## C=C/C=C(/C(=C)C)C(C)=O

Energy above the relaxed shape: 0.15 eV

atom x y z Fx Fy Fz
C1 0.59 -0.16 -3.47 0.03 -0.02 -0.01
C2 0.70 -0.45 -2.17 -0.02 0.02 0.00
C3 -0.25 0.00 -1.17 0.02 -0.02 0.01
C4 -0.16 -0.24 0.15 0.01 0.01 -0.03
C5 -1.13 0.24 1.14 0.05 0.02 0.10
C6 -1.03 -0.11 2.43 0.00 -0.01 -0.02
C7 -2.26 1.10 0.65 1.98 1.75 2.33
C8 1.03 -1.01 0.67 -0.01 0.02 0.01
C9 2.19 -0.18 1.16 -0.03 0.02 0.05
O10 1.05 -2.22 0.69 0.01 -0.02 0.00
H11 -0.23 0.45 -3.84 -0.01 0.01 0.00
H12 1.31 -0.51 -4.19 -0.02 0.01 0.02
H13 1.52 -1.07 -1.83 0.01 -0.01 0.00
H14 -1.10 0.58 -1.54 -0.01 0.01 0.00
H15 -0.25 -0.76 2.79 -0.01 0.00 0.00
H16 -1.76 0.24 3.15 0.00 0.00 0.00
H17 -2.88 1.41 1.49 0.06 0.03 0.02
H18 -2.83 0.61 0.00 -2.13 -1.83 -2.47
H19 -1.88 2.00 0.16 0.04 0.04 0.05
H20 1.85 0.57 1.87 0.01 -0.02 -0.03
H21 2.61 0.37 0.31 0.01 0.01 -0.02
H22 2.95 -0.82 1.60 0.01 -0.01 0.00

Bond to hydrogen, length, relaxed length, force on H away from its neighbour:
C1–H11 1.09 1.09 0.01
C1–H12 1.08 1.08 -0.03
C2–H13 1.08 1.08 0.01
C3–H14 1.09 1.09 0.01
C6–H15 1.08 1.08 -0.01
C6–H16 1.08 1.08 0.00
C7–H17 1.09 1.09 -0.01
C7–H18 0.99 1.08 3.74
C7–H19 1.09 1.09 0.02
C9–H20 1.09 1.09 -0.04
C9–H21 1.10 1.10 0.02
C9–H22 1.09 1.09 0.01

## FC/C=C(\CF)C1CC1

Energy above the relaxed shape: 6.09 eV

atom x y z Fx Fy Fz
F1 2.37 1.38 -1.27 -0.95 -0.50 -0.32
C2 1.53 0.36 -1.89 3.89 3.76 -2.59
C3 0.82 -0.38 -1.04 -8.03 -2.60 7.64
C4 -0.38 0.21 -0.27 7.97 -6.48 -4.68
C5 -0.62 1.49 -0.57 -2.82 11.01 1.29
F6 -2.14 1.90 -0.68 2.31 -1.38 -0.11
C7 -0.93 -0.62 0.66 -5.37 -1.58 5.79
C8 -0.38 -0.50 2.25 -14.14 -8.68 -1.72
C9 -0.49 -1.89 1.57 3.37 2.13 -4.09
H10 2.20 -0.27 -2.31 2.49 -1.70 -1.59
H11 1.03 0.79 -2.72 -0.90 1.07 -0.40
H12 1.02 -1.49 -0.74 0.07 2.21 -0.71
H13 -0.43 2.34 0.47 -0.08 -2.69 -2.70
H14 -0.15 2.14 -1.43 -0.83 -2.15 1.50
H15 -2.11 -0.47 0.66 2.45 -0.47 0.31
H16 -1.31 -0.46 2.92 2.25 0.97 -0.66
H17 0.37 -0.02 2.25 10.14 6.07 0.84
H18 -1.23 -2.66 1.62 -0.79 0.23 0.93
H19 0.43 -2.36 1.09 -1.04 0.81 1.27

Bond to hydrogen, length, relaxed length, force on H away from its neighbour:
C2–H10 1.01 1.09 3.37
C2–H11 1.06 1.10 1.17
C3–H12 1.17 1.08 -2.27
C5–H13 1.36 1.09 -3.77
C5–H14 1.18 1.08 -2.62
C7–H15 1.19 1.08 -2.49
C8–H16 1.15 1.08 -2.18
C8–H17 0.89 1.07 11.81
C9–H18 1.07 1.09 0.42
C9–H19 1.14 1.08 -1.71

## COC(=O)CC(=O)O[C@H](C)CC(F)(F)F

Energy above the relaxed shape: 2.03 eV

atom x y z Fx Fy Fz
C1 -1.82 -0.45 3.85 -8.20 -0.33 4.67
O2 -2.45 0.23 2.82 1.88 0.17 -1.27
C3 -1.43 0.41 1.96 -0.20 1.03 -1.95
O4 -0.31 0.02 2.16 -0.08 0.05 -0.05
C5 -1.89 1.18 0.75 0.16 0.02 -0.06
C6 -0.76 1.28 -0.24 -0.03 0.05 -0.04
O7 -0.08 2.26 -0.40 0.01 -0.01 0.01
O8 -0.61 0.12 -0.90 0.01 -0.01 0.00
C9 0.54 0.04 -1.78 0.00 -0.02 -0.01
C10 0.22 -1.06 -2.77 0.00 0.00 0.01
C11 1.75 -0.23 -0.89 -0.04 -0.01 0.04
C12 3.06 -0.27 -1.62 0.03 0.01 -0.04
F13 4.09 -0.26 -0.77 -0.01 -0.01 0.00
F14 3.21 0.78 -2.44 0.00 0.00 0.01
F15 3.20 -1.37 -2.38 0.00 -0.01 0.01
H16 -1.72 -1.46 3.78 1.18 -2.40 -0.95
H17 -1.33 0.09 4.56 2.20 1.53 1.05
H18 -3.01 -0.52 4.60 3.10 -0.08 -1.41
H19 -2.75 0.67 0.31 -0.02 -0.02 0.00
H20 -2.19 2.18 1.05 -0.01 0.00 0.00
H21 0.66 1.00 -2.27 0.00 0.00 0.00
H22 0.09 -2.01 -2.26 0.01 0.00 0.00
H23 -0.70 -0.82 -3.29 0.00 0.00 0.00
H24 1.03 -1.16 -3.49 0.00 0.00 0.00
H25 1.83 0.56 -0.14 0.01 -0.01 -0.01
H26 1.63 -1.18 -0.36 0.00 0.02 -0.01

Bond to hydrogen, length, relaxed length, force on H away from its neighbour:
C1–H16 1.02 1.09 2.56
C1–H17 1.02 1.08 2.60
C1–H18 1.41 1.09 -3.37
C5–H19 1.09 1.09 0.03
C5–H20 1.09 1.09 0.00
C9–H21 1.08 1.08 0.00
C10–H22 1.09 1.09 0.00
C10–H23 1.08 1.08 0.00
C10–H24 1.09 1.09 0.00
C11–H25 1.09 1.09 -0.01
C11–H26 1.09 1.09 -0.02

## CN(CCl)C(=O)CC=O

Energy above the relaxed shape: 7.36 eV

atom x y z Fx Fy Fz
C1 -2.16 0.54 -0.50 2.60 6.83 -2.99
N2 -0.76 0.46 -0.09 0.16 -5.56 2.62
C3 -0.75 -0.55 0.85 -1.97 0.13 9.11
Cl4 -1.42 -2.31 0.81 0.69 -0.29 -1.55
C5 0.41 0.26 -0.92 -10.36 6.34 -2.84
O6 0.31 0.93 -1.90 1.36 0.46 -2.71
C7 1.44 -0.32 -0.43 11.81 -9.70 -0.48
C8 2.34 0.37 0.67 7.08 -14.14 -13.06
O9 1.82 1.11 1.19 -8.02 15.47 12.65
H10 -2.77 -0.27 -0.75 -0.43 -1.70 0.22
H11 -1.87 1.14 -1.44 -1.67 -0.91 0.41
H12 -2.57 1.39 0.11 -0.22 -1.54 -0.22
H13 0.15 -0.65 1.62 -1.62 0.17 -2.29
H14 -1.68 -0.38 1.75 2.73 0.71 -2.52
H15 1.41 -1.53 -0.09 -0.36 3.18 -1.03
H16 2.26 -0.41 -1.60 -2.12 0.22 3.59
H17 3.38 0.01 0.51 0.34 0.32 1.09

Bond to hydrogen, length, relaxed length, force on H away from its neighbour:
C1–H10 1.04 1.09 1.52
C1–H11 1.15 1.09 -1.23
C1–H12 1.12 1.09 -1.20
C3–H13 1.19 1.08 -2.72
C3–H14 1.31 1.09 -3.59
C7–H15 1.26 1.09 -3.33
C7–H16 1.43 1.09 -4.16
C8–H17 1.11 1.10 0.06